Effects of one substituent, calculated (gas phase, 298.15 K, ±0.02 eV)

Bond dissociation enthalpy

substituent	molecule	product	bond dissociation enthalpy (eV)
allyl	C=CCCOC(=N)CCCO	C=CCCOC(=[N])CCCO + [H]	4.205
cyclobutyl	N=C(CCCO)OCC1CCC1	[N]=C(CCCO)OCC1CCC1 + [H]	4.208
H	COC(=N)CCCO	COC(=[N])CCCO + [H]	4.260
methoxy	COCOC(=N)CCCO	COCOC(=[N])CCCO + [H]	4.267
4-cyanophenyl	N#Cc1ccc(COC(=N)CCCO)cc1	[N]=C(CCCO)OCc1ccc(C#N)cc1 + [H]	4.297
difluoromethyl	N=C(CCCO)OCC(F)F	[N]=C(CCCO)OCC(F)F + [H]	4.324

substituent	molecule	product	bond dissociation enthalpy (eV)
dihydroxyboryl	O=C(CCO)CB(O)O	[O]CCC(=O)CB(O)O + [H]	4.586
carboxymethyl	O=C(O)CCC(=O)CCO	[O]CCC(=O)CCC(=O)O + [H]	4.611
benzyl	O=C(CCO)CCc1ccccc1	[O]CCC(=O)CCc1ccccc1 + [H]	4.652
trimethylsilyl	C[Si](C)(C)CC(=O)CCO	C[Si](C)(C)CC(=O)CC[O] + [H]	4.653
acetamido	CC(=O)NCC(=O)CCO	CC(=O)NCC(=O)CC[O] + [H]	4.655
cyano	N#CCC(=O)CCO	N#CCC(=O)CC[O] + [H]	4.656
trifluoromethyl	O=C(CCO)CC(F)(F)F	[O]CCC(=O)CC(F)(F)F + [H]	4.660
difluoromethyl	O=C(CCO)CC(F)F	[O]CCC(=O)CC(F)F + [H]	4.660
methylsulfonyl	CS(=O)(=O)CC(=O)CCO	CS(=O)(=O)CC(=O)CC[O] + [H]	4.660
2-furyl	O=C(CCO)Cc1ccco1	[O]CCC(=O)Cc1ccco1 + [H]	4.661
dimethylphosphino	CP(C)CC(=O)CCO	CP(C)CC(=O)CC[O] + [H]	4.661
dimethylamino	CN(C)CC(=O)CCO	CN(C)CC(=O)CC[O] + [H]	4.662
tert-butyl	CC(C)(C)CC(=O)CCO	CC(C)(C)CC(=O)CC[O] + [H]	4.662
cyclopropyl	O=C(CCO)CC1CC1	[O]CCC(=O)CC1CC1 + [H]	4.662
allyl	C=CCCC(=O)CCO	C=CCCC(=O)CC[O] + [H]	4.664
cyclobutyl	O=C(CCO)CC1CCC1	[O]CCC(=O)CC1CCC1 + [H]	4.664
propynyl	CC#CCC(=O)CCO	CC#CCC(=O)CC[O] + [H]	4.664
ethynyl	C#CCC(=O)CCO	C#CCC(=O)CC[O] + [H]	4.665
phenyl	O=C(CCO)Cc1ccccc1	[O]CCC(=O)Cc1ccccc1 + [H]	4.665
trifluoromethoxy	O=C(CCO)COC(F)(F)F	[O]CCC(=O)COC(F)(F)F + [H]	4.666
formyl	O=CCC(=O)CCO	[O]CCC(=O)CC=O + [H]	4.666
4-fluorophenyl	O=C(CCO)Cc1ccc(F)cc1	[O]CCC(=O)Cc1ccc(F)cc1 + [H]	4.666
methoxycarbonyl	COC(=O)CC(=O)CCO	COC(=O)CC(=O)CC[O] + [H]	4.666
acetyl	CC(=O)CC(=O)CCO	CC(=O)CC(=O)CC[O] + [H]	4.667
vinyl	C=CCC(=O)CCO	C=CCC(=O)CC[O] + [H]	4.667
amino	NCC(=O)CCO	NCC(=O)CC[O] + [H]	4.667
4-(trifluoromethyl)phenyl	O=C(CCO)Cc1ccc(C(F)(F)F)cc1	[O]CCC(=O)Cc1ccc(C(F)(F)F)cc1 + [H]	4.667
4-cyanophenyl	N#Cc1ccc(CC(=O)CCO)cc1	N#Cc1ccc(CC(=O)CC[O])cc1 + [H]	4.667
mercapto	O=C(CS)CCO	[O]CCC(=O)CS + [H]	4.668
carbamoyl	NC(=O)CC(=O)CCO	NC(=O)CC(=O)CC[O] + [H]	4.668
4-pyridyl	O=C(CCO)Cc1ccncc1	[O]CCC(=O)Cc1ccncc1 + [H]	4.668
propargyl	C#CCCC(=O)CCO	C#CCCC(=O)CC[O] + [H]	4.670
chloromethyl	O=C(CCO)CCCl	[O]CCC(=O)CCCl + [H]	4.670
cyanomethyl	N#CCCC(=O)CCO	N#CCCC(=O)CC[O] + [H]	4.670
methyl	CCC(=O)CCO	CCC(=O)CC[O] + [H]	4.670
oxiranyl	O=C(CCO)CC1CO1	[O]CCC(=O)CC1CO1 + [H]	4.671
2-thienyl	O=C(CCO)Cc1cccs1	[O]CCC(=O)Cc1cccs1 + [H]	4.672
4-methoxyphenyl	COc1ccc(CC(=O)CCO)cc1	COc1ccc(CC(=O)CC[O])cc1 + [H]	4.677
silyl	O=C(C[SiH3])CCO	[O]CCC(=O)C[SiH3] + [H]	4.678
methylsulfinyl	CS(=O)CC(=O)CCO	CS(=O)CC(=O)CC[O] + [H]	4.707

Proton affinity

substituent	molecule	product	proton affinity (eV)
cyano	COC(=O)C(O)C(=O)OCC#N	COC(=O)C(O)C(=O)[OH+]CC#N	7.511
nitro	COC(=O)C(O)C(=O)OC[N+](=O)[O-]	COC(=O)C(O)C(=O)[OH+]C[N+](=O)[O-]	7.548
methylsulfonyl	COC(=O)C(O)C(=O)OCS(C)(=O)=O	COC(=O)C(O)C(=O)[OH+]CS(C)(=O)=O	7.866
hydroxy	COC(=O)C(O)C(=O)OCO	COC(=O)C(O)C(=O)[OH+]CO	7.937
mercapto	COC(=O)C(O)C(=O)OCS	COC(=O)C(O)C(=O)[OH+]CS	7.939
methylthio	COC(=O)C(O)C(=O)OCSC	COC(=O)C(O)C(=O)[OH+]CSC	7.962
carboxy	COC(=O)C(O)C(=O)OCC(=O)O	COC(=O)C(O)C(=O)[OH+]CC(=O)O	7.982
methoxy	COCOC(=O)C(O)C(=O)OC	COC[OH+]C(=O)C(O)C(=O)OC	8.004
formyl	COC(=O)C(O)C(=O)OCC=O	COC(=O)C(O)C(=O)[OH+]CC=O	8.018
acetyl	COC(=O)C(O)C(=O)OCC(C)=O	COC(=O)C(O)C(=O)[OH+]CC(C)=O	8.143
acetoxy	COC(=O)C(O)C(=O)OCOC(C)=O	COC(=O)C(O)C(=O)[OH+]COC(C)=O	8.157
hydroxymethyl	COC(=O)C(O)C(=O)OCCO	COC(=O)C(O)C(=O)[OH+]CCO	8.167
vinyl	C=CCOC(=O)C(O)C(=O)OC	C=CC[OH+]C(=O)C(O)C(=O)OC	8.175
benzyl	COC(=O)C(O)C(=O)OCCc1ccccc1	COC(=O)C(O)C(=O)[OH+]CCc1ccccc1	8.268
phenyl	COC(=O)C(O)C(=O)OCc1ccccc1	COC(=O)C(O)C(=O)[OH+]Cc1ccccc1	8.268